# Electron affinities of radicals, computed (isolated molecules, 298.15 K, ±0.6 kcal/mol)

radical                       anion                          electron affinity (kcal/mol)
N#C[CH]C(CF)N=O               N#C[CH-]C(CF)N=O               58.5
[CH2]C(=O)N1CCC2(CCO)OCCCC12  [CH2-]C(=O)N1CCC2(CCO)OCCCC12  43.0
CC(=O)N1CCC2(CC[O])OCCCC12    CC(=O)N1CCC2(CC[O-])OCCCC12    53.1
C=CC=COCC(=C)C[NH]            C=CC=COCC(=C)C[NH-]            26.8